# Conformers, computed (gas phase, atoms numbered as in the SMILES, hydrogens last, ±0.004 eV)

## CO[C@@]1(C=O)Oc2cc(C(C)=O)ccc2[C@@]1(F)[C@@H](N)S

conformer,shape,energy above the lowest (eV)
1,C1-O2-C3-C4 -67°; O2-C3-C4-O5 -9°; C8-C9-C10-C11 179°; C15-C16-C18-N19 44°; C16-C18-N19-H32 -176°; hydrogen bond N19-H···O2 2.17 Å,0.000
2,C1-O2-C3-C4 -68°; O2-C3-C4-O5 -8°; C8-C9-C10-C11 -1°; C15-C16-C18-N19 170°; C16-C18-N19-H32 165°,0.005
3,C1-O2-C3-C4 -67°; O2-C3-C4-O5 -8°; C8-C9-C10-C11 -1°; C15-C16-C18-N19 45°; C16-C18-N19-H32 66°; hydrogen bond N19-H···O2 2.17 Å,0.016
4,C1-O2-C3-C4 -64°; O2-C3-C4-O5 -19°; C8-C9-C10-C11 -1°; C15-C16-C18-N19 170°; C16-C18-N19-H32 -58°,0.031
5,C1-O2-C3-C4 -67°; O2-C3-C4-O5 -9°; C8-C9-C10-C11 179°; C15-C16-C18-N19 -70°; C16-C18-N19-H32 -66°,0.057

## CO[C@@]1(C=O)Oc2cc(C(C)=O)ccc2[C@]1(F)[C@@H](N)S

conformer,shape,energy above the lowest (eV)
1,C1-O2-C3-C4 -168°; O2-C3-C4-O5 -66°; C8-C9-C10-C11 178°; C15-C16-C18-N19 -63°; C16-C18-N19-H32 -171°,0.000
2,C1-O2-C3-C4 -167°; O2-C3-C4-O5 143°; C8-C9-C10-C11 -1°; C15-C16-C18-N19 -174°; C16-C18-N19-H32 -69°,0.034
3,C1-O2-C3-C4 -156°; O2-C3-C4-O5 179°; C8-C9-C10-C11 -2°; C15-C16-C18-N19 64°; C16-C18-N19-H32 -174°,0.042
4,C1-O2-C3-C4 -65°; O2-C3-C4-O5 139°; C8-C9-C10-C11 -178°; C15-C16-C18-N19 -176°; C16-C18-N19-H32 -69°,0.064
5,C1-O2-C3-C4 -161°; O2-C3-C4-O5 133°; C8-C9-C10-C11 0°; C15-C16-C18-N19 -52°; C16-C18-N19-H32 65°,0.098

## CO[C@@]1(CC#C[C@@H]2CCN[C@@H]3CC[C@@H]3C2)CN[C@H](Cl)[C@H]2N[C@]21F

conformer,shape,energy above the lowest (eV)
1,C1-O2-C3-C4 66°; O2-C3-C4-C5 177°,0.000
2,C1-O2-C3-C4 63°; O2-C3-C4-C5 176°,0.109
3,C1-O2-C3-C4 55°; O2-C3-C4-C5 57°,0.121
4,C1-O2-C3-C4 -76°; O2-C3-C4-C5 -177°,0.131
5,C1-O2-C3-C4 -51°; O2-C3-C4-C5 81°,0.254

## CO[C@@]1(CC#C[C@@H]2CCN[C@H]3CC[C@@H]3C2)CN[C@H](Cl)[C@H]2N[C@]21F

conformer,shape,energy above the lowest (eV)
1,C1-O2-C3-C4 58°; O2-C3-C4-C5 60°,0.000
2,C1-O2-C3-C4 -75°; O2-C3-C4-C5 -175°,0.124
3,C1-O2-C3-C4 -52°; O2-C3-C4-C5 83°,0.125
4,C1-O2-C3-C4 72°; O2-C3-C4-C5 -59°,0.171
5,C1-O2-C3-C4 -158°; O2-C3-C4-C5 71°,0.290

## CO[C@@]1(CC(=O)[C@@]2(C(C)C)CCc3ocnc3C2)CCOC1

conformer,shape,energy above the lowest (eV)
1,C1-O2-C3-C4 176°; O2-C3-C4-C5 63°; C3-C4-C5-O6 21°; C4-C5-C7-C8 77°; C5-C7-C8-C9 169°,0.000
2,C1-O2-C3-C4 173°; O2-C3-C4-C5 176°; C3-C4-C5-O6 -1°; C4-C5-C7-C8 109°; C5-C7-C8-C9 173°,0.014
3,C1-O2-C3-C4 -169°; O2-C3-C4-C5 66°; C3-C4-C5-O6 16°; C4-C5-C7-C8 104°; C5-C7-C8-C9 175°,0.055
4,C1-O2-C3-C4 -68°; O2-C3-C4-C5 88°; C3-C4-C5-O6 -11°; C4-C5-C7-C8 110°; C5-C7-C8-C9 173°,0.090
5,C1-O2-C3-C4 71°; O2-C3-C4-C5 38°; C3-C4-C5-O6 -72°; C4-C5-C7-C8 67°; C5-C7-C8-C9 168°,0.122

## COC1(CC(=O)c2nc3ccc4ccccc4c3[nH]2)CCCC1

conformer,shape,energy above the lowest (eV)
1,C1-O2-C3-C4 75°; O2-C3-C4-C5 54°; C3-C4-C5-O6 77°; C4-C5-C7-N8 -7°,0.000
2,C1-O2-C3-C4 -63°; O2-C3-C4-C5 -51°; C3-C4-C5-O6 88°; C4-C5-C7-N8 -8°,0.023
3,C1-O2-C3-C4 -73°; O2-C3-C4-C5 -55°; C3-C4-C5-O6 -76°; C4-C5-C7-N8 7°,0.037
4,C1-O2-C3-C4 -59°; O2-C3-C4-C5 -176°; C3-C4-C5-O6 -8°; C4-C5-C7-N8 -1°,0.095
5,C1-O2-C3-C4 -60°; O2-C3-C4-C5 77°; C3-C4-C5-O6 49°; C4-C5-C7-N8 3°,0.095